Vibrations of [SiH3]C1=C[C@@H]2CC[C@H]1C2, C7H12Si (computed, gas phase, harmonic):

Harmonic vibrations (cm^-1): 106, 125, 160, 258, 373, 428, 485, 498, 651, 679, 721, 793, 825, 844, 852, 869, 899, 938, 946, 954, 960, 970, 974, 978, 1043, 1059, 1077, 1144, 1149, 1197, 1206, 1243, 1249, 1286, 1310, 1316, 1332, 1340, 1492, 1494, 1517, 1601, 2234, 2242, 2253, 3051, 3055, 3066, 3103, 3112, 3117, 3121, 3124, 3192
Zero-point energy: 105.8 kcal/mol
Entropy at 298.15 K (vibrations below 60 cm^-1 counted as 60): 360.8 J/(mol K)
Rotational constants (GHz): 3.476, 1.252, 1.189